Bond dissociation enthalpies, calculated (gas phase, 298.15 K, some bonds left out, ±0.5 kcal/mol)

**NC(=O)C[SiH2]c1ccncc1**

bond	radicals formed	bond dissociation enthalpy (kcal/mol)
C-Si	[CH2]C(N)=O + [SiH2]c1ccncc1	85.3
C-C	N[C]=O + [CH2][SiH2]c1ccncc1	87.3
Si-H	NC(=O)C[SiH]c1ccncc1 + hydrogen atom, [H]	91.8
C-H	NC(=O)[CH][SiH2]c1ccncc1 + hydrogen atom, [H]	95.9
C-N	amino radical, [NH2] + O=[C]C[SiH2]c1ccncc1	99.3
C-Si	NC(=O)C[SiH2] + [c]1ccncc1	100.5
C-H	NC(=O)C[SiH2]c1c[c]ncc1 + hydrogen atom, [H]	106.8
C-H	NC(=O)C[SiH2]c1[c]cncc1 + hydrogen atom, [H]	111.6
N-H	[NH]C(=O)C[SiH2]c1ccncc1 + hydrogen atom, [H]	112.5

**NC(=O)[SiH2]CC1CCC1**

bond	radicals formed	bond dissociation enthalpy (kcal/mol)
C-Si	N[C]=O + [SiH2]CC1CCC1	78.9
C-Si	NC(=O)[SiH2] + [CH2]C1CCC1	86.7
C-C	[CH2][SiH2]C(N)=O + [CH]1CCC1	88.6
Si-H	NC(=O)[SiH]CC1CCC1 + hydrogen atom, [H]	91.1
C-N	amino radical, [NH2] + O=[C][SiH2]CC1CCC1	92.4
C-H	NC(=O)[SiH2]C[C]1CCC1 + hydrogen atom, [H]	96.6
C-H	NC(=O)[SiH2][CH]C1CCC1 + hydrogen atom, [H]	97.0
C-H	NC(=O)[SiH2]CC1C[CH]C1 + hydrogen atom, [H]	100.4
C-H	NC(=O)[SiH2]CC1[CH]CC1 + hydrogen atom, [H]	101.0
N-H	[NH]C(=O)[SiH2]CC1CCC1 + hydrogen atom, [H]	105.7

**NC(=O)[SiH2]Cc1ccc([N+](=O)[O-])cc1**

bond	radicals formed	bond dissociation enthalpy (kcal/mol)
C-Si	NC(=O)[SiH2] + [CH2]c1ccc([N+](=O)[O-])cc1	77.1
C-Si	N[C]=O + O=[N+]([O-])c1ccc(C[SiH2])cc1	79.6
C-H	NC(=O)[SiH2][CH]c1ccc([N+](=O)[O-])cc1 + hydrogen atom, [H]	90.2
Si-H	NC(=O)[SiH]Cc1ccc([N+](=O)[O-])cc1 + hydrogen atom, [H]	91.1
C-N	amino radical, [NH2] + O=[C][SiH2]Cc1ccc([N+](=O)[O-])cc1	93.7
C-C	[CH2][SiH2]C(N)=O + O=[N+]([O-])c1cc[c]cc1	104.1
N-H	[NH]C(=O)[SiH2]Cc1ccc([N+](=O)[O-])cc1 + hydrogen atom, [H]	107.3
C-H	NC(=O)[SiH2]Cc1[c]cc([N+](=O)[O-])cc1 + hydrogen atom, [H]	113.3
C-H	NC(=O)[SiH2]Cc1c[c]c([N+](=O)[O-])cc1 + hydrogen atom, [H]	115.4